**Conformers (computed, isolated molecules, atoms numbered as in the SMILES, hydrogens last, ±0.1 kcal/mol)**

C=CC/C(CF)=N\C:

conformer	shape	energy above the lowest (kcal/mol)
1	C1-C2-C3-C4 -10°; C2-C3-C4-C5 -93°; C3-C4-C5-F6 -51°	0.00
2	C1-C2-C3-C4 112°; C2-C3-C4-C5 -85°; C3-C4-C5-F6 -52°	0.39
3	C1-C2-C3-C4 111°; C2-C3-C4-C5 -82°; C3-C4-C5-F6 -51°	0.50
4	C1-C2-C3-C4 120°; C2-C3-C4-C5 95°; C3-C4-C5-F6 -41°	0.54
5	C1-C2-C3-C4 -3°; C2-C3-C4-C5 -100°; C3-C4-C5-F6 40°	0.93

CC[C@H](N)C(=O)NCc1ccc(C#N)cc1:

conformer	shape	energy above the lowest (kcal/mol)
1	C1-C2-C3-N4 63°; C2-C3-N4-H23 -37°; C2-C3-C5-O6 -41°; C3-C5-N7-C8 180°; C5-N7-C8-C9 91°; hydrogen bond N7-H···N4 2.12 Å	0.00
2	C1-C2-C3-N4 -69°; C2-C3-N4-H23 40°; C2-C3-C5-O6 -75°; C3-C5-N7-C8 -180°; C5-N7-C8-C9 -90°	0.16
3	C1-C2-C3-N4 60°; C2-C3-N4-H23 35°; C2-C3-C5-O6 -69°; C3-C5-N7-C8 -179°; C5-N7-C8-C9 -91°; hydrogen bond N7-H···N4 2.14 Å	0.25

O=C(O[C@]12CCCC[C@H]1COCCC2)c1ccccc1:

conformer	shape	energy above the lowest (kcal/mol)
1	O1-C2-O3-C4 0°; C2-O3-C4-C5 -65°; O1-C2-C15-C16 1°; O3 on C4 equatorial; C14 on C4 axial; C10 on C9 equatorial	0.00
2	O1-C2-O3-C4 2°; C2-O3-C4-C5 62°; O1-C2-C15-C16 2°; O3 on C4 equatorial; C14 on C4 axial; C10 on C9 equatorial	1.34
3	O1-C2-O3-C4 -1°; C2-O3-C4-C5 -56°; O1-C2-C15-C16 0°; O3 on C4 axial; C14 on C4 equatorial; C10 on C9 axial	1.82
4	O1-C2-O3-C4 -3°; C2-O3-C4-C5 -56°; O1-C2-C15-C16 177°; O3 on C4 axial; C14 on C4 equatorial; C10 on C9 axial	1.83

O=C(O[C@]12CCCC[C@@H]1COCCC2)c1ccccc1:

conformer	shape	energy above the lowest (kcal/mol)
1	O1-C2-O3-C4 0°; C2-O3-C4-C5 -63°; O1-C2-C15-C16 -180°; O3 on C4 axial; C14 on C4 equatorial; C10 on C9 equatorial	0.00
2	O1-C2-O3-C4 -2°; C2-O3-C4-C5 -63°; O1-C2-C15-C16 179°; O3 on C4 axial; C14 on C4 equatorial; C10 on C9 equatorial	1.79
3	O1-C2-O3-C4 5°; C2-O3-C4-C5 -66°; O1-C2-C15-C16 -168°; O3 on C4 axial; C14 on C4 equatorial; C10 on C9 equatorial	2.66

CC(C)c1cncc(OC(F)(F)F)c1:

conformer	shape	energy above the lowest (kcal/mol)
1	C1-C2-C4-C5 -118°; C7-C8-O9-C10 -95°; C8-O9-C10-F11 -61°	0.00
2	C1-C2-C4-C5 -112°; C7-C8-O9-C10 -94°; C8-O9-C10-F11 -61°	0.02
3	C1-C2-C4-C5 -117°; C7-C8-O9-C10 180°; C8-O9-C10-F11 180°	0.29
4	C1-C2-C4-C5 60°; C7-C8-O9-C10 94°; C8-O9-C10-F11 60°	0.48
5	C1-C2-C4-C5 -118°; C7-C8-O9-C10 -1°; C8-O9-C10-F11 -179°	0.73

N#CC1CCN(F)CC1:

conformer	shape	energy above the lowest (kcal/mol)
1	C2 on C3 axial; F7 on N6 equatorial	0.00
2	C2 on C3 equatorial; F7 on N6 equatorial	0.22
3	C2 on C3 equatorial; F7 on N6 axial	1.14
4	differs in other angles	6.33
5	differs in other angles	7.37